Calculated geometry (gas phase, Å, at the energy minimum)

43
C14H25N3O
N -2.0816 1.5685 2.2201
C -0.9489 1.0939 2.9906
H -1.8531 -0.2926 0.1933
C -1.1003 0.5049 0.1899
C 2.4232 -2.6467 -0.2184
H -1.0610 2.5930 0.7488
H -2.8465 0.9061 2.3011
C -1.7651 1.7520 0.8003
C 3.4137 -3.3688 0.7211
H 0.3377 1.2975 -1.1924
H -0.9146 -0.9099 2.5951
H 2.3874 -0.5992 0.2909
H 5.3035 -3.7470 -0.4705
C -2.9156 3.0812 -1.1007
H -0.2024 1.8923 2.9977
H -3.8524 3.0680 -1.6616
H -3.5381 1.1932 -0.2584
H -2.8023 4.0979 -0.7189
H -0.8374 3.2279 -1.6692
H 4.1213 -1.6631 -1.1531
H 3.8928 -4.7119 -0.9411
C 3.5384 -2.5778 -1.2748
H -1.9561 3.2697 -3.0053
N -0.2978 -0.1093 2.5019
C 4.2196 -3.7547 -0.5398
C -3.0600 2.1185 0.0756
C -1.4962 1.2889 -2.2794
C -0.5659 0.6766 -1.2332
H 3.0238 -4.1565 1.3601
H -1.2684 0.9232 4.0166
H -3.7305 2.5686 0.8092
H 3.2629 -2.6922 -2.3203
O -0.2158 -2.3099 0.6808
H -1.0206 1.1582 -3.2529
N 1.8085 -1.4141 0.1912
C 0.0518 0.0232 1.0941
H -0.2422 -0.3058 -1.5851
C -1.7572 2.7777 -2.0520
H 3.9584 -2.6434 1.3264
H 1.6250 -3.3212 -0.5194
H 0.8690 0.7519 1.0258
C 0.5320 -1.3453 0.6400
H -2.4387 0.7367 -2.3242

Structure: O=C(NC1CCC1)[C@@H]1NCN[C@@H]2CCCCC[C@H]21

31
C10H18N2O
O 1.2179 1.4286 0.4055
C 0.2754 -0.2420 3.1325
H -2.1699 -0.4460 0.0991
N -0.2408 0.5298 -1.0756
H -1.2377 1.2985 3.1331
H 0.3338 1.8366 2.5182
H 2.1329 1.0306 -4.3482
H 1.7127 -0.9892 -2.0706
C 0.6362 0.8877 -2.1682
C 1.8905 0.0304 -2.4112
C -1.8056 -0.3173 1.1142
H 0.9150 1.9414 -2.1151
H -0.4037 -1.9277 0.9875
C -1.2178 -1.6193 1.6484
H 1.7949 -0.6959 -4.5576
H 1.1789 -0.4643 2.5607
H -0.2063 -2.3324 3.4210
C 0.1201 0.9381 0.1899
H -0.3664 1.2677 -4.1612
C -0.6909 -1.4220 3.0675
C -0.3655 1.0077 2.5422
C 0.1497 0.5098 -3.5762
H -1.9762 -2.4039 1.6241
C 1.6174 0.1701 -3.9261
H -2.6613 -0.0181 1.7248
H -1.2220 0.5231 -1.2924
H 2.8305 0.3952 -2.0089
H 0.5781 -0.0515 4.1633
N -0.8288 0.7636 1.1795
H -1.5364 -1.2317 3.7362
H -0.4544 -0.3975 -3.5364

Structure: O=C(NC1CCC1)N1CCCCC1

48
C16H26N2O3S
H -1.4088 -2.9700 -5.9903
C -1.0376 0.4072 0.0050
H 0.5341 2.1709 3.8731
N -1.4940 -0.0983 -1.2756
C -2.6687 -0.7995 -1.3439
H 0.2009 1.3048 5.3509
C 0.7752 1.3860 1.2631
H -0.1125 -1.5482 -3.7580
H -3.5509 -2.4243 -4.8463
H 3.0571 0.1973 3.0066
C 0.5396 -0.0347 1.8323
C -2.9295 -1.5602 -5.0849
C 2.2168 1.8975 1.2154
H 3.8540 2.7565 2.2426
H 0.9212 0.7827 -0.7993
H 4.1970 1.2049 3.8589
H -1.2739 -2.8670 -3.4924
H 2.3287 3.0972 3.0064
C 0.1365 -1.8658 0.3532
H 2.2065 2.7717 0.5579
H -1.0096 -1.2472 -6.0907
H 2.5084 2.0610 5.3463
C -1.1030 -1.9217 -4.0070
C -1.5089 -2.0089 -5.4950
C 3.1641 1.1564 3.5124
O -3.2584 -1.1751 -0.3439
S 0.0378 -0.1520 3.5756
H -3.4812 -0.8873 -5.7356
C -0.5888 -0.6862 0.9829
H -3.8631 -1.7500 -2.6095
C 2.9021 2.3017 2.5207
C -2.3174 -0.9820 -3.7995
H -1.1645 0.3710 -2.1000
H 2.4485 0.3037 5.3537
H -0.4735 -2.7643 0.2964
H -1.8391 0.9766 0.4826
H 2.8263 1.1428 0.7146
H -2.0215 0.0553 -3.9790
H -1.4152 -1.0295 1.5965
H -0.0261 2.2614 -0.5779
C 2.2596 1.1849 4.7387
H 0.1531 2.0786 1.8355
H 0.5449 -1.6228 -0.6304
O 1.7007 -0.8100 1.5147
C 0.7756 1.2624 4.4247
N -3.1283 -1.0625 -2.6132
O 1.1906 -2.1475 1.2626
C 0.1948 1.2827 -0.1508

Structure: O=C(NC1CCC1)N[C@@H]1C[C@@H]2CCCCCS[C@]23OOC[C@H]13

48
C16H26N2O3S
H 5.7938 -0.5559 1.2698
H -3.4226 4.1130 -0.7433
H -5.0608 2.9361 0.9597
H 1.8107 0.6655 -0.7913
O 1.7454 -2.3738 -0.1631
H 0.3000 1.5090 -2.2136
C -4.3376 0.9308 0.8247
C 5.3630 -1.3721 1.8505
H -2.3118 -2.8252 -0.5027
H 5.8746 -3.4722 2.2097
C 4.8530 -2.8459 0.3729
H -4.3547 2.3244 2.4408
C -1.4301 1.2431 -0.8897
C -0.9530 -1.1391 -0.5049
H -0.9934 0.4956 -2.8599
H -2.9219 4.0141 1.6662
H 5.3556 -1.1070 2.9052
H -0.5896 -1.4082 0.4829
S -2.8990 -0.1314 1.1486
H -1.7172 4.0929 -0.3628
N 1.3102 -0.1657 -0.5224
C 4.0463 -1.8405 1.2121
C -1.6600 -2.2829 -1.1898
C -2.9124 3.0924 1.0803
H -0.8532 1.6026 -0.0331
H -2.0922 2.4920 1.4793
C -2.0755 -0.0849 -0.4614
C -2.3984 2.3308 -1.3644
H 5.1451 -2.3896 -0.5722
H -3.3428 1.8709 -1.6512
N 3.2726 -0.8314 0.5221
H 3.4278 -2.3765 1.9349
H 0.4818 -1.2157 -2.1364
C 0.1696 -0.5124 -1.3624
C -0.4459 0.7551 -1.9537
C 2.0876 -1.2077 -0.0594
O -2.4219 -1.6328 -2.1950
H 7.0063 -2.7207 1.0730
C -2.6186 3.4737 -0.3686
C 5.9788 -2.7256 1.4252
H -4.5246 0.8936 -0.2453
C -4.2200 2.3596 1.3577
H -2.0023 2.7681 -2.2839
H -0.9839 -2.9621 -1.7044
H 4.4027 -3.8162 0.1892
H 3.3172 0.1008 0.8979
H -5.1808 0.4336 1.3020
O -3.0179 -0.5020 -1.4703

Structure: O=C(NC1CCC1)N[C@@H]1C[C@H]2CCCCCS[C@@]23OOC[C@@H]13

35
C12H18N4O
H -1.7530 2.4921 1.9051
H 1.4907 -2.1164 0.0136
H -2.3210 1.6887 -3.0983
H -2.9862 0.3590 2.4548
H 3.3000 -0.0189 0.8989
C 1.3704 -0.5747 -1.5268
C 2.0507 -1.2288 -0.2917
C -2.5643 -0.7234 0.6361
C 2.2515 -1.4875 -2.4074
C -2.1922 -0.2752 2.0563
H 1.6738 0.4694 -1.6053
C 3.2119 -1.6425 -1.2073
H 1.7491 -2.4252 -2.6359
H -1.9875 -1.6092 0.3560
H -3.6110 -1.0230 0.5950
H -0.6179 0.7399 3.1302
C -2.2967 0.3788 -0.3391
N -2.1679 1.4849 -2.1291
H -2.1076 -1.1444 2.7076
H 0.2876 -0.6432 -1.6293
N -2.6421 0.3323 -1.6235
C -1.0626 1.8559 1.3458
C 1.4800 0.1568 1.6951
H 3.6832 -2.6051 -1.0280
H -1.0991 3.2012 -1.4726
H 3.9740 -0.8620 -1.2218
H -0.0255 -0.6894 0.6397
N 0.1828 -0.2705 1.5303
N 2.3924 -0.4494 0.8670
C -1.5961 1.5626 -0.0209
O 1.8075 0.9806 2.5339
H 2.6552 -1.0676 -3.3241
C -0.8928 0.5298 2.0995
H -0.1041 2.3725 1.3083
C -1.5334 2.2520 -1.2119

Structure: O=C(NC1CCC1)N[C@@H]1CCc2n[nH]cc2C1

24
C8H10N2O2S2
S -1.4224 0.2199 -1.8509
O 0.9409 -1.3651 -3.4986
C 0.9861 2.2582 2.1131
C -0.0815 0.0051 -0.6813
H 2.3023 1.2687 3.5579
C 1.2448 1.4882 3.4287
C -1.3927 -1.2922 -2.7387
H 1.7613 2.9102 1.7200
N -0.5986 -2.8808 -4.2463
H 1.7072 0.5033 1.0231
C 0.4887 0.2859 2.8195
H -3.5131 -1.8446 -2.5466
H -0.5772 0.3409 3.0426
C -0.3038 -1.8433 -3.5021
C -2.5349 -2.0124 -2.9664
H 0.8531 1.9166 4.3462
N -0.2183 0.8011 0.3951
H -1.1045 1.2570 0.5327
H 0.8497 -0.7198 3.0158
H 0.0445 2.8066 2.1656
C 0.7797 0.8945 1.4325
O 0.8726 -0.7286 -0.8794
H 1.1124 -1.0279 -2.5986
S -2.1963 -3.2416 -4.0841

Structure: O=C(NC1CCC1)Sc1csnc1O